Reaction enthalpies from bond strengths, computed (isolated molecules, 298.15 K, bond dissociation enthalpies in kJ/mol, ±2 kJ/mol)

COc1cccc(C(=O)OCS)c1 + hydrogen fluoride, F → O=C(OCS)c1cccc(F)c1 + methanol, CO
Broken: C-O in COc1cccc(C(=O)OCS)c1 429.2, F-H in hydrogen fluoride, F 570.3
Formed: C-F in O=C(OCS)c1cccc(F)c1 528.4, O-H in methanol, CO 438.1
ΔH = 999.5 - 966.5 = 33.0 kJ/mol